Bonds broken and formed (calculated, gas phase, 298.15 K, bond dissociation enthalpies in kcal/mol, ±0.5 kcal/mol):

CCNc1cccc(F)c1 + ClCl -> Cl + CCNc1cc(F)cc(Cl)c1: ΔH -29.1 kcal/mol
  broken: H-C in CCNc1cccc(F)c1 112.7, Cl-Cl in ClCl 57.8
  formed: H-Cl in Cl 103.0, C-Cl in CCNc1cc(F)cc(Cl)c1 96.6